**Isomers, computed (isolated molecules, 298.15 K)**

**C8H14O2 (±1.9 kJ/mol)**

isomer: ΔH relative to the lowest isomer listed (kJ/mol)
- C[C@H]1CCC[C@@H](C(=O)O)C1: 0.0
- CC(=O)/C=C(\O)CC(C)C: 75.0
- CC(=O)CCCCC(C)=O: 80.9
- CC(C)[C@H]1CC[C@@H]1C(=O)O: 90.3
- C=C[C@H](CC)OC(=O)CC: 115.8
- C=CCOC(=O)CC(C)C: 124.2
- C1CO[C@H]2CCCO[C@@H]2C1: 132.6
- C1CC[C@H]2OCO[C@H]2CC1: 145.6
- CC(=O)C/C=C\CCCO: 159.8
- C=C[C@H](O)CC(=O)CCC: 159.9
- OC[C@H]1CCC=C[C@H]1CO: 160.8
- C#CCCOCOCCC: 339.1

**C12H11NO3 (±1.1 kJ/mol)**

- O=C/C=C/[C@H]1C[C@H]1c1ccc([N+](=O)[O-])cc1: 0.0
- O=C/C=C/[C@H]1C[C@@H]1c1ccc([N+](=O)[O-])cc1: 0.5
- O=C/C=C\[C@H]1C[C@@H]1c1ccc([N+](=O)[O-])cc1: 6.7
- O=C/C=C\[C@H]1C[C@H]1c1ccc([N+](=O)[O-])cc1: 11.5

**C9H12O3 (±0.9 kJ/mol)**

- C=C(C)CC(=O)/C=C(\O)C(C)=O: 0.0
- C=C(C)CC(=O)/C=C(/O)C(C)=O: 37.9

**C8H14O2 (±0.8 kJ/mol)**

- C=C(C)/C=C/OCCCO: 0.0
- C=C(C)/C=C\OCCCO: 7.7

**C8H10O3 (±0.9 kJ/mol)**

- C#CCCC(=O)/C=C(\O)OC: 0.0
- C#CCCC(=O)/C=C(/O)OC: 65.1

**C12H18FN5O4SSi (±1.4 kJ/mol)**

- C#C[C@H]1O[C@]([Si](C)(C)C)(S(N)(=O)=O)N[C@@H](C(=O)n2ccnn2)[C@@H]1F: 0.0
- C#C[C@H]1O[C@]([Si](C)(C)C)(S(N)(=O)=O)N[C@@H](C(=O)n2ccnn2)[C@H]1F: 1.5
- C#C[C@H]1O[C@@]([Si](C)(C)C)(S(N)(=O)=O)N[C@H](C(=O)n2ccnn2)[C@@H]1F: 13.7
- C#C[C@H]1O[C@@]([Si](C)(C)C)(S(N)(=O)=O)N[C@H](C(=O)n2ccnn2)[C@H]1F: 21.5

**C15H28N2OS (±1.2 kJ/mol)**

- C1C[C@H]2C[C@@H](CN[C@H]3CCOCSC3)CC[C@@H]2CN1: 0.0
- C1C[C@H]2C[C@H](CN[C@@H]3CCOCSC3)CC[C@@H]2CN1: 11.4
- C1C[C@H]2C[C@@H](CN[C@H]3CCOCSC3)CC[C@H]2CN1: 37.2
- C1C[C@H]2C[C@H](CN[C@H]3CCOCSC3)CC[C@@H]2CN1: 39.5

**C11H13F2N5O3S (±1.3 kJ/mol)**

- C[C@](CN)(CC(F)(F)/C=N\O)c1ccc(Oc2nnno2)s1: 0.0
- C[C@](CN)(CC(F)(F)/C=N/O)c1ccc(Oc2nnno2)s1: 4.6